Bond dissociation enthalpies, calculated (isolated molecules, 298.15 K, machine-learned potential, ±0.5 kcal/mol)

C#CCCc1cccc(S)c1:

| bond | radicals formed | bond dissociation enthalpy (kcal/mol) |
| --- | --- | --- |
| C-H | [C]#CCCc1cccc(S)c1 + [H] | 133.3 |
| C-C | [C]#C + [CH2]Cc1cccc(S)c1 | 125.5 |
| C-H | C#CCCc1[c]ccc(S)c1 + [H] | 113.3 |
| C-H | C#CCCc1cc[c]c(S)c1 + [H] | 113.1 |
| C-H | C#CCCc1[c]c(S)ccc1 + [H] | 112.7 |
| C-H | C#CCCc1c[c]cc(S)c1 + [H] | 112.5 |
| C-C | C#CC[CH2] + Sc1c[c]ccc1 | 103.7 |
| C-H | C#CC[CH]c1cccc(S)c1 + [H] | 90.0 |
| C-H | C#C[CH]Cc1cccc(S)c1 + [H] | 89.4 |
| C-S | C#CCCc1c[c]ccc1 + [SH] | 87.7 |
| S-H | C#CCCc1cccc([S])c1 + [H] | 80.5 |
| C-C | C#C[CH2] + [CH2]c1cccc(S)c1 | 66.7 |

CC(=O)c1ccc(Br)[nH]1:

| bond | radicals formed | bond dissociation enthalpy (kcal/mol) |
| --- | --- | --- |
| C-H | CC(=O)c1c[c]c(Br)[nH]1 + [H] | 120.6 |
| C-H | CC(=O)c1[c]cc(Br)[nH]1 + [H] | 119.2 |
| C-C | C[C]=O + Brc1cc[c][nH]1 | 110.7 |
| C-H | [CH2]C(=O)c1ccc(Br)[nH]1 + [H] | 96.4 |
| N-H | CC(=O)C1=CC=C(Br)[N]1 + [H] | 93.5 |
| C-C | [CH3] + O=[C]c1ccc(Br)[nH]1 | 87.5 |
| C-Br | CC(=O)c1cc[c][nH]1 + [Br] | 86.4 |

CSC1CCC(=O)C(S)C1:

| bond | radicals formed | bond dissociation enthalpy (kcal/mol) |
| --- | --- | --- |
| C-H | CSC1[CH]C(S)C(=O)CC1 + [H] | 98.0 |
| C-H | CSC1[CH]CC(=O)C(S)C1 + [H] | 97.7 |
| C-H | [CH2]SC1CCC(=O)C(S)C1 + [H] | 93.7 |
| C-H | CS[C]1CCC(=O)C(S)C1 + [H] | 92.1 |
| C-H | CSC1C[CH]C(=O)C(S)C1 + [H] | 91.4 |
| S-H | CSC1CCC(=O)C([S])C1 + [H] | 87.9 |
| C-H | CSC1CCC(=O)[C](S)C1 + [H] | 79.6 |
| C-S | [CH3] + O=C1CCC([S])CC1S | 74.0 |
| C-S | C[S] + O=C1CC[CH]CC1S | 72.4 |
| C-S | CSC1C[CH]C(=O)CC1 + [SH] | 66.1 |

CC(C)CN=CCC(=O)O:

| bond | radicals formed | bond dissociation enthalpy (kcal/mol) |
| --- | --- | --- |
| O-H | CC(C)CN=CCC([O])=O + [H] | 111.4 |
| C-O | CC(C)CN=CC[C]=O + [OH] | 111.1 |
| C-H | [CH2]C(C)CN=CCC(=O)O + [H] | 102.1 |
| C-H | CC(C)CN=[C]CC(=O)O + [H] | 98.6 |
| C-H | C[C](C)CN=CCC(=O)O + [H] | 97.7 |
| C-C | [CH3] + C[CH]CN=CCC(=O)O | 89.9 |
| C-H | CC(C)[CH]N=CCC(=O)O + [H] | 87.9 |
| C-C | [CH]=NCC(C)C + [CH2]C(=O)O | 87.0 |
| C-H | CC(C)CN=C[CH]C(=O)O + [H] | 86.1 |
| C-C | [CH2]C=NCC(C)C + O=[C]O | 82.3 |
| C-C | C[CH]C + [CH2]N=CCC(=O)O | 78.8 |
| C-N | [CH2]C(C)C + [N]=CCC(=O)O | 78.5 |

C[N+]([O-])=Cc1ccc(F)cc1:

| bond | radicals formed | bond dissociation enthalpy (kcal/mol) |
| --- | --- | --- |
| C-F | C[N+]([O-])=Cc1cc[c]cc1 + [F] | 126.7 |
| C-C | [CH]=[N+](C)[O-] + Fc1cc[c]cc1 | 124.1 |
| C-H | C[N+]([O-])=Cc1c[c]c(F)cc1 + [H] | 115.0 |
| C-H | C[N+]([O-])=[C]c1ccc(F)cc1 + [H] | 113.2 |
| C-H | C[N+]([O-])=Cc1[c]cc(F)cc1 + [H] | 112.9 |
| C-H | [CH2][N+]([O-])=Cc1ccc(F)cc1 + [H] | 92.8 |

O=Cc1nc(C(F)(F)F)co1:

| bond | radicals formed | bond dissociation enthalpy (kcal/mol) |
| --- | --- | --- |
| C-H | O=Cc1nc(C(F)(F)F)[c]o1 + [H] | 122.9 |
| C-F | O=Cc1nc([C](F)F)co1 + [F] | 121.1 |
| C-C | O=Cc1n[c]co1 + F[C](F)F | 114.1 |
| C-C | [CH]=O + FC(F)(F)c1co[c]n1 | 102.5 |
| C-H | O=[C]c1nc(C(F)(F)F)co1 + [H] | 93.7 |

CSC1CCCC(O)O1:

| bond | radicals formed | bond dissociation enthalpy (kcal/mol) |
| --- | --- | --- |
| O-H | CSC1CCCC([O])O1 + [H] | 104.4 |
| C-H | CSC1CC[CH]C(O)O1 + [H] | 99.7 |
| C-H | CSC1C[CH]CC(O)O1 + [H] | 99.0 |
| C-O | CSC1CCC[CH]O1 + [OH] | 99.0 |
| C-H | CSC1[CH]CCC(O)O1 + [H] | 99.0 |
| C-H | [CH2]SC1CCCC(O)O1 + [H] | 94.4 |
| C-H | CSC1CCC[C](O)O1 + [H] | 94.2 |
| C-H | CS[C]1CCCC(O)O1 + [H] | 92.0 |
| C-S | [CH3] + OC1CCCC([S])O1 | 74.2 |
| C-S | C[S] + OC1CCC[CH]O1 | 70.9 |

CC(=O)NC(N)C(=O)NCc1ccco1:

| bond | radicals formed | bond dissociation enthalpy (kcal/mol) |
| --- | --- | --- |
| C-H | CC(=O)NC(N)C(=O)NCc1[c]cco1 + [H] | 120.1 |
| C-H | CC(=O)NC(N)C(=O)NCc1cc[c]o1 + [H] | 119.8 |
| C-H | CC(=O)NC(N)C(=O)NCc1c[c]co1 + [H] | 119.1 |
| N-H | CC(=O)NC(N)C(=O)[N]Cc1ccco1 + [H] | 113.5 |
| N-H | CC(=O)[N]C(N)C(=O)NCc1ccco1 + [H] | 109.4 |
| C-N | CC(=O)NC(N)[C]=O + [NH]Cc1ccco1 | 104.5 |
| C-C | [CH2]NC(=O)C(N)NC(C)=O + [c]1ccco1 | 103.8 |
| N-H | CC(=O)NC([NH])C(=O)NCc1ccco1 + [H] | 103.3 |
| C-N | C[C]=O + [NH]C(N)C(=O)NCc1ccco1 | 97.8 |
| C-H | [CH2]C(=O)NC(N)C(=O)NCc1ccco1 + [H] | 97.8 |
| C-C | [CH3] + NC(N[C]=O)C(=O)NCc1ccco1 | 90.6 |
| C-C | CC(=O)N[CH]N + O=[C]NCc1ccco1 | 86.1 |
| C-N | CC([NH])=O + N[CH]C(=O)NCc1ccco1 | 84.8 |
| C-N | CC(=O)NC(N)C([NH])=O + [CH2]c1ccco1 | 83.8 |
| C-H | CC(=O)N[C](N)C(=O)NCc1ccco1 + [H] | 82.2 |
| C-H | CC(=O)NC(N)C(=O)N[CH]c1ccco1 + [H] | 78.9 |
| C-N | CC(=O)N[CH]C(=O)NCc1ccco1 + [NH2] | 77.0 |